Conformers, computed (gas phase, atoms numbered as in the SMILES, hydrogens last, ±0.4 kJ/mol)

CO[C@H]1C[C@@H](CO)C(=O)O1:

conformer	shape	relative energy (kJ/mol)
1	C1-O2-C3-C4 176°; C4-C5-C6-O7 -178°; C5-C6-O7-H20 -55°; hydrogen bond O7-H···O9 2.11 Å	0.0
2	C1-O2-C3-C4 176°; C4-C5-C6-O7 62°; C5-C6-O7-H20 74°	2.5
3	C1-O2-C3-C4 179°; C4-C5-C6-O7 35°; C5-C6-O7-H20 30°; hydrogen bond O7-H···O2 1.97 Å	6.2
4	C1-O2-C3-C4 176°; C4-C5-C6-O7 -65°; C5-C6-O7-H20 -177°	9.5

CO[C@H]1C[C@H](CO)OC1=O:

conformer	shape	relative energy (kJ/mol)
1	C1-O2-C3-C4 178°; C4-C5-C6-O7 -55°; C5-C6-O7-H20 -65°	0.0
2	C1-O2-C3-C4 178°; C4-C5-C6-O7 -179°; C5-C6-O7-H20 59°	2.8
3	C1-O2-C3-C4 166°; C4-C5-C6-O7 -54°; C5-C6-O7-H20 -81°	3.5
4	C1-O2-C3-C4 167°; C4-C5-C6-O7 -174°; C5-C6-O7-H20 54°	6.5
5	C1-O2-C3-C4 177°; C4-C5-C6-O7 64°; C5-C6-O7-H20 175°	10.0

CO[C@H]1C[C@H](F)C(=O)O1:

conformer	shape	relative energy (kJ/mol)
1	C1-O2-C3-C4 179°	0.0
2	C1-O2-C3-C4 176°	5.2
3	C1-O2-C3-C4 -57°	14.7
4	C1-O2-C3-C4 88°	16.5
5	C1-O2-C3-C4 -57°	17.6

CO[C@H]1C[C@@H](F)C(=O)O1:

conformer	shape	relative energy (kJ/mol)
1	C1-O2-C3-C4 179°	0.0
2	C1-O2-C3-C4 176°	0.7
3	C1-O2-C3-C4 -58°	9.1
4	C1-O2-C3-C4 -57°	10.5
5	C1-O2-C3-C4 84°	16.2

CO[C@H]1C[C@H](N(C)C)OC1=O:

conformer	shape	relative energy (kJ/mol)
1	C1-O2-C3-C4 178°; C4-C5-N6-C7 -62°	0.0
2	C1-O2-C3-C4 85°; C4-C5-N6-C7 -62°	10.2
3	C1-O2-C3-C4 -64°; C4-C5-N6-C7 168°	13.7
4	C1-O2-C3-C4 176°; C4-C5-N6-C7 -52°	14.4
5	C1-O2-C3-C4 85°; C4-C5-N6-C7 61°	19.4

CO[C@H]1C[C@@H](N)C(=O)O1:

conformer	shape	relative energy (kJ/mol)
1	C1-O2-C3-C4 176°; C4-C5-N6-H17 60°	0.0
2	C1-O2-C3-C4 176°; C4-C5-N6-H17 151°	2.4
3	C1-O2-C3-C4 179°; C4-C5-N6-H17 -75°	7.6
4	C1-O2-C3-C4 179°; C4-C5-N6-H17 41°	7.9
5	C1-O2-C3-C4 -57°; C4-C5-N6-H17 176°	10.8